Computed bond dissociation enthalpy by substituent (isolated molecules, 298.15 K, ±0.5 kcal/mol):

{"substituent": "4-cyanophenyl", "molecule": "COCc1ccc(C#N)cc1", "product": "CO[CH]c1ccc(C#N)cc1 + [H]", "bond_dissociation_enthalpy_kcal_per_mol": 81.5}
{"substituent": "cyano", "molecule": "COCC#N", "product": "CO[CH]C#N + [H]", "bond_dissociation_enthalpy_kcal_per_mol": 86.6}
{"substituent": "mercapto", "molecule": "COCS", "product": "CO[CH]S + [H]", "bond_dissociation_enthalpy_kcal_per_mol": 94.1}
{"substituent": "trifluoromethyl", "molecule": "COCC(F)(F)F", "product": "CO[CH]C(F)(F)F + [H]", "bond_dissociation_enthalpy_kcal_per_mol": 95.9}
{"substituent": "methylsulfonyl", "molecule": "COCS(C)(=O)=O", "product": "CO[CH]S(C)(=O)=O + [H]", "bond_dissociation_enthalpy_kcal_per_mol": 96.4}

{"substituent": "dimethylamino", "molecule": "CN(C)CSCC#N", "product": "CN(C)[CH]SCC#N + [H]", "bond_dissociation_enthalpy_kcal_per_mol": 89.8}
{"substituent": "acetamido", "molecule": "CC(=O)NCSCC#N", "product": "CC(=O)N[CH]SCC#N + [H]", "bond_dissociation_enthalpy_kcal_per_mol": 91.8}
{"substituent": "ethyl", "molecule": "CCCSCC#N", "product": "CC[CH]SCC#N + [H]", "bond_dissociation_enthalpy_kcal_per_mol": 94.9}
{"substituent": "tert-butyl", "molecule": "CC(C)(C)CSCC#N", "product": "CC(C)(C)[CH]SCC#N + [H]", "bond_dissociation_enthalpy_kcal_per_mol": 95.0}
{"substituent": "fluoro", "molecule": "N#CCSCF", "product": "N#CCS[CH]F + [H]", "bond_dissociation_enthalpy_kcal_per_mol": 97.3}